# Isomers, computed (isolated molecules, 298.15 K, ±0.9 kJ/mol)

## C7H14OS

{"isomer": "CC(C)[C@@H]1CO[C@H](S)C1", "relative_enthalpy_kj_per_mol": 0}
{"isomer": "CC(C)[C@@H]1CO[C@@H](S)C1", "relative_enthalpy_kj_per_mol": 1}

## C11H12O

{"isomer": "Cc1ccc(/C=C/[C@@H]2CO2)cc1", "relative_enthalpy_kj_per_mol": 0}
{"isomer": "Cc1ccc(/C=C\\[C@@H]2CO2)cc1", "relative_enthalpy_kj_per_mol": 10}

## C8H8N4OS

{"isomer": "C#C[C@@H]1SCC[C@@H]1C(=O)c1nn[nH]n1", "relative_enthalpy_kj_per_mol": 0}
{"isomer": "C#C[C@@H]1SCC[C@H]1C(=O)c1nn[nH]n1", "relative_enthalpy_kj_per_mol": 2}